Calculated enthalpies of isomers of C5H10ClNO (isolated molecules, 298.15 K, ±0.4 kcal/mol)

{"isomer": "CN(C)[C@H](Cl)CC=O", "delta_h_relative_to_the_lowest_isomer_listed_kcal_per_mol": 15.3}
{"isomer": "CC(=O)C[C@H](Cl)CN", "delta_h_relative_to_the_lowest_isomer_listed_kcal_per_mol": 0.0}
{"isomer": "CC(C)[C@H](CCl)N=O", "delta_h_relative_to_the_lowest_isomer_listed_kcal_per_mol": 51.7}
{"isomer": "CC(C)C[C@H](Cl)N=O", "delta_h_relative_to_the_lowest_isomer_listed_kcal_per_mol": 51.7}